**Computed isomers of C11H15Br (isolated molecules, 298.15 K, ±0.02 eV)**

| isomer | ΔH relative to the lowest isomer listed (eV) |
| --- | --- |
| Cc1ccc(CC[C@@H](C)Br)cc1 | 0.000 |
| CC(C)(Br)CCc1ccccc1 | 0.025 |
| CC[C@@H](Br)Cc1ccc(C)cc1 | 0.038 |
| CC(C)(C)Cc1cccc(Br)c1 | 0.096 |
| C[C@@H](CBr)CCc1ccccc1 | 0.196 |
| CC(C)CCc1cccc(Br)c1 | 0.218 |